Conformers, calculated (gas phase, atoms numbered as in the SMILES, hydrogens last, ±0.4 kJ/mol):

**OC[C@H]1C=CCC[C@@H]1c1ccco1**

| conformer | shape | relative energy (kJ/mol) |
| --- | --- | --- |
| 1 | H14-O1-C2-C3 54°; O1-C2-C3-C4 -62°; C7-C8-C9-C10 119° | 0.00 |
| 2 | H14-O1-C2-C3 -81°; O1-C2-C3-C4 -71°; C7-C8-C9-C10 -28° | 3.92 |
| 3 | H14-O1-C2-C3 70°; O1-C2-C3-C4 62°; C7-C8-C9-C10 110° | 4.72 |
| 4 | H14-O1-C2-C3 178°; O1-C2-C3-C4 170°; C7-C8-C9-C10 -113° | 6.28 |
| 5 | H14-O1-C2-C3 -178°; O1-C2-C3-C4 64°; C7-C8-C9-C10 -57° | 8.26 |

**OC[C@H]1CCC=C[C@H]1Br**

| conformer | shape | relative energy (kJ/mol) |
| --- | --- | --- |
| 1 | H10-O1-C2-C3 83°; O1-C2-C3-C4 -174° | 0.00 |
| 2 | H10-O1-C2-C3 -173°; O1-C2-C3-C4 69° | 6.15 |
| 3 | H10-O1-C2-C3 -65°; O1-C2-C3-C4 -40° | 6.40 |
| 4 | H10-O1-C2-C3 170°; O1-C2-C3-C4 51° | 14.19 |
| 5 | H10-O1-C2-C3 -71°; O1-C2-C3-C4 -72° | 15.38 |

**OC[C@H]1CCC=C[C@H]1[C@H]1CO1**

| conformer | shape | relative energy (kJ/mol) |
| --- | --- | --- |
| 1 | H12-O1-C2-C3 86°; O1-C2-C3-C4 161°; C7-C8-C9-C10 -28°; hydrogen bond O1-H···O11 2.01 Å | 0.00 |
| 2 | H12-O1-C2-C3 -65°; O1-C2-C3-C4 179°; C7-C8-C9-C10 -140° | 0.11 |
| 3 | H12-O1-C2-C3 -66°; O1-C2-C3-C4 -176°; C7-C8-C9-C10 -9° | 0.46 |
| 4 | H12-O1-C2-C3 -44°; O1-C2-C3-C4 -43°; C7-C8-C9-C10 -4°; hydrogen bond O1-H···O11 2.05 Å | 4.33 |